**Calculated conformers (isolated molecules, atoms numbered as in the SMILES, hydrogens last, machine-learned potential, ±0.4 kJ/mol)**

N#COC(=O)OC(=O)c1nsnc1F:

conformer: shape | energy above the lowest (kJ/mol)
1: C2-O3-C4-O5 0°; O3-C4-O6-C7 -169°; C4-O6-C7-O8 -125°; O6-C7-C9-N10 9° | 0.00
2: C2-O3-C4-O5 2°; O3-C4-O6-C7 -156°; C4-O6-C7-O8 27°; O6-C7-C9-N10 6° | 1.34
3: C2-O3-C4-O5 -5°; O3-C4-O6-C7 -69°; C4-O6-C7-O8 -7°; O6-C7-C9-N10 -4° | 5.46
4: C2-O3-C4-O5 2°; O3-C4-O6-C7 -155°; C4-O6-C7-O8 25°; O6-C7-C9-N10 -173° | 5.80
5: C2-O3-C4-O5 -176°; O3-C4-O6-C7 -168°; C4-O6-C7-O8 -123°; O6-C7-C9-N10 7° | 6.51

N#COC(=O)Oc1cnnc([C@H](B(O)O)C(F)(F)F)c1[N+](=O)[O-]:

1: C2-O3-C4-O5 1°; O3-C4-O6-C7 -172°; C4-O6-C7-C8 -91°; N10-C11-C12-B13 -116°; C11-C12-B13-O14 -150° | 0.00
2: C2-O3-C4-O5 -1°; O3-C4-O6-C7 -177°; C4-O6-C7-C8 46°; N10-C11-C12-B13 -116°; C11-C12-B13-O14 38° | 7.20
3: C2-O3-C4-O5 0°; O3-C4-O6-C7 -179°; C4-O6-C7-C8 49°; N10-C11-C12-B13 -111°; C11-C12-B13-O14 47° | 16.50
4: C2-O3-C4-O5 0°; O3-C4-O6-C7 -172°; C4-O6-C7-C8 -95°; N10-C11-C12-B13 -111°; C11-C12-B13-O14 44° | 16.97
5: C2-O3-C4-O5 -3°; O3-C4-O6-C7 -12°; C4-O6-C7-C8 129°; N10-C11-C12-B13 -118°; C11-C12-B13-O14 -146° | 26.85

N#COC(=O)c1nc(/N=C(/N)c2ncns2)ns1:

1: C2-O3-C4-O5 0°; O3-C4-C6-N7 1°; N7-C8-N9-C10 -121°; N9-C10-N11-H19 -8°; N9-C10-C12-N13 161° | 0.00
2: C2-O3-C4-O5 -1°; O3-C4-C6-N7 0°; N7-C8-N9-C10 -114°; N9-C10-N11-H19 -8°; N9-C10-C12-N13 162° | 0.21
3: C2-O3-C4-O5 0°; O3-C4-C6-N7 2°; N7-C8-N9-C10 -105°; N9-C10-N11-H19 -8°; N9-C10-C12-N13 166° | 0.45
4: C2-O3-C4-O5 0°; O3-C4-C6-N7 -179°; N7-C8-N9-C10 108°; N9-C10-N11-H19 9°; N9-C10-C12-N13 -164° | 3.28
5: C2-O3-C4-O5 0°; O3-C4-C6-N7 180°; N7-C8-N9-C10 99°; N9-C10-N11-H19 9°; N9-C10-C12-N13 -167° | 3.47